## Vibrations (computed, gas phase, harmonic)

### CC(C)/C=N/COc1ccccc1, C11H15NO

Harmonic vibrations (cm^-1): 32, 36, 58, 122, 171, 185, 207, 221, 261, 274, 325, 364, 411, 421, 454, 518, 544, 581, 622, 693, 704, 766, 797, 838, 855, 905, 926, 944, 962, 980, 984, 997, 1015, 1036, 1044, 1067, 1097, 1120, 1133, 1162, 1170, 1195, 1217, 1253, 1309, 1325, 1341, 1359, 1375, 1388, 1406, 1416, 1428, 1490, 1490, 1494, 1502, 1509, 1515, 1533, 1637, 1651, 1731, 3008, 3032, 3044, 3052, 3056, 3108, 3116, 3117, 3120, 3133, 3183, 3190, 3203, 3209, 3214
Zero-point energy: 150.6 kcal/mol
Entropy at 298.15 K (vibrations below 60 cm^-1 counted as 60): 467.0 J/(mol K)
Rotational constants (GHz): 1.425, 0.450, 0.389

### CC(C)/C=N/CP(C)C, C7H16NP

Harmonic vibrations (cm^-1): 30, 62, 71, 118, 172, 194, 203, 224, 231, 247, 267, 270, 330, 383, 412, 493, 606, 675, 728, 732, 780, 833, 852, 911, 929, 932, 959, 972, 979, 997, 1046, 1130, 1159, 1213, 1236, 1276, 1312, 1326, 1327, 1376, 1391, 1405, 1425, 1462, 1465, 1471, 1478, 1483, 1490, 1494, 1509, 1516, 1716, 2972, 2973, 3005, 3028, 3033, 3035, 3043, 3074, 3108, 3116, 3117, 3120, 3123, 3124, 3128, 3131
Zero-point energy: 137.9 kcal/mol
Entropy at 298.15 K (vibrations below 60 cm^-1 counted as 60): 459.2 J/(mol K)
Rotational constants (GHz): 2.648, 0.622, 0.599

### CC(C)/C=N/C[N+](=O)[O-], C5H10N2O2

Harmonic vibrations (cm^-1): 22, 33, 75, 118, 197, 222, 258, 312, 338, 400, 450, 468, 592, 659, 758, 846, 915, 933, 967, 983, 987, 1080, 1097, 1140, 1166, 1217, 1246, 1320, 1361, 1382, 1401, 1406, 1409, 1430, 1491, 1496, 1498, 1510, 1518, 1623, 1727, 2999, 3017, 3022, 3038, 3049, 3115, 3124, 3128, 3135, 3168
Zero-point energy: 98.4 kcal/mol
Entropy at 298.15 K (vibrations below 60 cm^-1 counted as 60): 415.1 J/(mol K)
Rotational constants (GHz): 3.653, 0.766, 0.720

### CC(C)/C=N\C[N+](=O)[O-], C5H10N2O2

Harmonic vibrations (cm^-1): 31, 65, 79, 153, 221, 229, 258, 312, 336, 393, 482, 535, 570, 618, 751, 866, 905, 935, 937, 967, 988, 1061, 1086, 1136, 1196, 1203, 1253, 1332, 1343, 1351, 1399, 1403, 1418, 1429, 1495, 1498, 1509, 1511, 1520, 1622, 1714, 3034, 3037, 3058, 3076, 3085, 3109, 3116, 3120, 3139, 3174
Zero-point energy: 98.7 kcal/mol
Entropy at 298.15 K (vibrations below 60 cm^-1 counted as 60): 409.3 J/(mol K)
Rotational constants (GHz): 3.106, 0.970, 0.859